## Geometry and vibrations, computed (gas phase, Å, at the energy minimum)

### CC(C)[C@H]1CCC[C@@H]2[C@H](C)[C@]2(S(=O)(=O)c2cncnn2)N1, C14H22N4O2S

43
CC(C)[C@H]1CCC[C@@H]2[C@H](C)[C@]2(S(=O)(=O)c2cncnn2)N1 C14H22N4O2S
O -1.457 0.638 -1.784
S -0.087 0.292 -2.021
N 1.119 2.404 -0.927
C 0.986 -1.979 -0.795
H -2.578 0.647 0.392
C -3.226 0.103 2.370
H 2.603 5.023 -2.113
C -2.137 0.515 1.382
H -2.349 2.566 2.019
H 2.431 -0.729 -1.818
C 3.072 -0.741 0.278
C 0.745 -2.863 0.400
O 0.279 -0.404 -3.224
H 3.491 0.265 0.228
C 0.615 -0.520 -0.599
C 2.081 4.078 -2.136
C -1.549 1.852 1.829
N 1.775 3.566 -0.949
N 0.198 -0.117 0.677
C -0.749 -3.082 0.652
H -1.139 -3.813 -0.059
H 0.959 1.891 -4.243
C 0.827 1.831 -2.083
H -1.747 -1.547 -0.508
H 3.890 -1.454 0.174
C -1.597 -1.813 0.540
C -1.063 -0.587 1.277
H -0.820 -0.886 2.307
C 1.186 2.391 -3.311
H -3.732 -0.816 2.084
H -0.872 -3.519 1.646
C 2.065 -0.939 -0.819
H 0.419 0.845 0.873
H -0.897 2.295 1.076
H -0.982 1.738 2.757
H 2.623 -0.863 1.259
H 1.191 -2.406 1.281
H -2.801 -0.042 3.366
H 1.244 -3.821 0.248
H -2.587 -2.037 0.931
H 0.727 -2.395 -1.760
N 1.824 3.549 -3.340
H -3.983 0.883 2.445

Frequencies (harmonic, cm-1): 22, 28, 42, 58, 74, 107, 126, 143, 152, 177, 186, 200, 213, 227, 241, 250, 266, 278, 305, 321, 357, 364, 368, 375, 409, 415, 429, 480, 505, 528, 543, 563, 580, 621, 627, 638, 707, 778, 783, 800, 809, 856, 861, 896, 918, 930, 936, 942, 958, 977, 992, 1012, 1023, 1025, 1034, 1059, 1075, 1084, 1102, 1126, 1127, 1141, 1142, 1158, 1171, 1192, 1198, 1199, 1222, 1232, 1233, 1259, 1300, 1310, 1325, 1350, 1357, 1363, 1375, 1388, 1389, 1395, 1400, 1407, 1409, 1422, 1423, 1434, 1460, 1485, 1490, 1495, 1500, 1502, 1509, 1511, 1512, 1516, 1537, 1548, 1592, 2952, 3019, 3028, 3030, 3045, 3055, 3059, 3062, 3073, 3095, 3104, 3108, 3110, 3113, 3114, 3125, 3144, 3157, 3168, 3202, 3214, 3606
Zero-point energy: 947.8 kJ/mol
Entropy at 298.15 K (vibrations below 60 cm^-1 counted as 60): 613.7 J/(mol K)
Rotational constants (GHz): 0.443, 0.241, 0.204

### CC(=O)NCO[C@H](C)c1c[nH]c(S)c1B(O)O, C9H15BN2O4S

32
CC(=O)NCO[C@H](C)c1c[nH]c(S)c1B(O)O C9H15BN2O4S
H 3.311 -1.860 0.973
C 1.258 2.072 0.753
O -0.655 -2.026 0.675
C 1.040 0.723 0.708
C 1.217 -0.516 -1.995
B -1.035 -0.895 1.314
H 0.018 3.645 1.460
H -2.744 0.977 2.494
H 3.031 -0.543 2.130
H -3.288 -0.847 -2.143
O -1.060 -1.827 -2.876
H 1.948 0.269 -2.189
C 2.572 -1.160 1.360
C 2.057 -0.276 0.242
H -2.717 0.660 -2.875
C -0.793 1.706 1.570
H 2.118 2.656 0.474
H 1.758 -1.725 1.811
C -0.284 0.461 1.226
O 1.544 -1.159 -0.768
H 1.263 -1.283 -2.760
H -2.571 -1.832 2.023
N -0.100 0.044 -2.022
C -2.518 -0.085 -2.106
H 2.897 0.276 -0.195
S -2.338 2.221 2.211
O -2.180 -0.957 2.076
H -2.535 0.415 -1.137
H -0.273 0.841 -1.434
C -1.182 -0.732 -2.367
N 0.135 2.664 1.284
H 0.105 -1.907 0.082

Frequencies (harmonic, cm-1): 18, 38, 44, 52, 68, 86, 108, 122, 151, 189, 204, 219, 238, 247, 249, 269, 297, 347, 355, 405, 428, 472, 485, 498, 524, 532, 551, 596, 606, 622, 647, 649, 664, 737, 743, 773, 846, 851, 895, 941, 976, 994, 1004, 1030, 1059, 1061, 1081, 1106, 1114, 1119, 1146, 1175, 1183, 1222, 1276, 1292, 1328, 1346, 1371, 1384, 1396, 1401, 1417, 1424, 1433, 1476, 1487, 1490, 1494, 1495, 1505, 1526, 1541, 1598, 1772, 2688, 3000, 3045, 3051, 3058, 3118, 3136, 3138, 3165, 3170, 3259, 3611, 3625, 3669, 3846
Zero-point energy: 664.4 kJ/mol
Entropy at 298.15 K (vibrations below 60 cm^-1 counted as 60): 577.4 J/(mol K)
Rotational constants (GHz): 0.521, 0.366, 0.304

### N#Cc1cc(S(=O)(=O)[C@H]2Cc3cncnc32)cc2c1CCO2, C15H11N3O3S

33
N#Cc1cc(S(=O)(=O)[C@H]2Cc3cncnc32)cc2c1CCO2 C15H11N3O3S
N -3.724 -2.660 -1.194
H 2.437 4.978 -0.470
C -0.023 -3.721 -1.285
O 0.370 -2.522 1.491
C -0.081 0.362 1.322
C 0.319 -2.189 -1.087
H 0.142 4.456 0.062
C -1.345 2.328 2.100
C -3.298 -1.404 -1.037
H -0.814 -0.303 1.752
H -3.193 -4.648 -1.433
O 2.698 2.952 -0.270
H 0.899 -1.713 -1.875
N -2.246 2.823 2.633
C -2.814 -3.643 -1.306
C -0.216 1.751 1.431
S 1.149 -1.897 0.463
C 2.309 4.226 0.301
H -4.070 -0.652 -0.952
C -1.178 -1.959 -1.082
C 1.846 2.022 0.220
N -2.028 -0.957 -0.970
H 0.684 4.569 1.736
H 2.869 0.223 -0.409
O 2.527 -2.238 0.274
C 0.860 4.069 0.786
C -1.481 -3.296 -1.250
C 1.020 -0.149 0.650
H 0.298 -4.354 -0.461
C 0.752 2.576 0.876
C 2.011 0.655 0.084
H 0.334 -4.121 -2.230
H 2.984 4.434 1.131

Frequencies (harmonic, cm-1): 16, 27, 47, 67, 104, 105, 114, 133, 150, 179, 236, 243, 256, 264, 277, 324, 338, 358, 395, 418, 458, 474, 486, 533, 538, 578, 611, 612, 633, 640, 680, 696, 717, 731, 767, 775, 823, 856, 896, 904, 906, 909, 933, 945, 969, 988, 1009, 1015, 1035, 1078, 1085, 1094, 1114, 1154, 1172, 1188, 1192, 1202, 1219, 1227, 1229, 1243, 1260, 1288, 1297, 1310, 1313, 1360, 1384, 1395, 1419, 1452, 1466, 1474, 1488, 1503, 1530, 1618, 1637, 1644, 1647, 2282, 3059, 3067, 3090, 3116, 3120, 3152, 3152, 3188, 3199, 3218, 3228
Zero-point energy: 632.4 kJ/mol
Entropy at 298.15 K (vibrations below 60 cm^-1 counted as 60): 572.2 J/(mol K)
Rotational constants (GHz): 0.445, 0.190, 0.154

### N#C[C@H](Nc1c[nH]c(Cl)c1O)c1nnno1, C7H5ClN6O2

21
N#C[C@H](Nc1c[nH]c(Cl)c1O)c1nnno1 C7H5ClN6O2
C -2.355 0.640 -0.852
N -1.280 -0.675 0.841
C -0.304 1.489 1.583
C 1.866 1.072 1.250
C 1.183 -0.057 0.890
Cl 3.543 1.363 1.223
C -0.199 0.205 1.103
C -0.725 -1.054 -1.546
H 2.608 -1.187 0.327
H -1.175 2.058 1.850
N 0.955 2.010 1.665
N -2.822 1.669 -1.089
N 0.601 -2.131 -2.768
N 1.009 -0.954 -2.824
N -0.513 -2.260 -1.969
H -2.558 -1.420 -0.612
H -1.043 -1.626 1.095
O 0.136 -0.170 -2.009
C -1.770 -0.671 -0.537
H 1.192 2.936 1.966
O 1.651 -1.238 0.411

Frequencies (harmonic, cm-1): 33, 48, 60, 83, 99, 132, 145, 200, 203, 265, 271, 282, 319, 337, 388, 421, 467, 473, 527, 610, 613, 659, 678, 687, 694, 726, 765, 772, 801, 871, 942, 976, 990, 1046, 1083, 1086, 1116, 1191, 1247, 1266, 1300, 1311, 1365, 1391, 1431, 1446, 1493, 1514, 1581, 1596, 1666, 2308, 3096, 3284, 3541, 3695, 3818
Zero-point energy: 355.3 kJ/mol
Entropy at 298.15 K (vibrations below 60 cm^-1 counted as 60): 505.7 J/(mol K)
Rotational constants (GHz): 0.716, 0.405, 0.307

### N[C@H]1SCOC[C@]1(N)/N=C/c1cccc2nc[nH]c12, C12H15N5OS

34
N[C@H]1SCOC[C@]1(N)/N=C/c1cccc2nc[nH]c12 C12H15N5OS
N 0.976 3.547 -2.306
H -1.440 -2.459 2.546
C 0.488 -2.669 0.735
N -0.251 -0.371 0.341
C -1.277 2.995 -3.292
C -0.216 -1.428 1.329
S 2.244 -0.238 1.933
C -0.199 2.821 -2.422
N 0.958 1.896 -0.787
H 1.234 1.301 -0.016
H 0.096 -3.562 1.215
H 2.582 3.271 -0.957
C -1.297 0.896 -1.355
C 1.618 2.964 -1.327
C -1.295 -0.175 -0.369
C 0.620 -0.889 2.515
H -3.218 0.435 -2.167
H -2.078 -1.053 2.042
C -2.363 1.096 -2.228
H -2.196 -0.784 -0.273
N -1.543 -1.859 1.735
H -3.201 2.238 -3.840
N 0.707 -1.901 3.543
H -1.267 3.789 -4.024
H 2.124 -1.107 -0.325
O 1.889 -2.699 0.958
H 1.019 -1.492 4.413
H 0.099 -0.019 2.915
H 3.579 -1.662 0.559
C -0.221 1.784 -1.476
C -2.352 2.125 -3.182
H 1.401 -2.589 3.277
H 0.269 -2.715 -0.335
C 2.509 -1.487 0.624

Frequencies (harmonic, cm-1): 35, 49, 63, 109, 138, 146, 201, 216, 228, 234, 289, 310, 312, 323, 328, 358, 369, 395, 416, 449, 470, 511, 520, 555, 576, 590, 620, 645, 672, 715, 732, 752, 754, 762, 813, 819, 881, 886, 906, 918, 926, 950, 953, 966, 980, 987, 1016, 1034, 1063, 1074, 1092, 1105, 1129, 1175, 1185, 1192, 1214, 1237, 1248, 1258, 1279, 1298, 1319, 1330, 1342, 1347, 1381, 1393, 1395, 1417, 1426, 1470, 1491, 1500, 1523, 1534, 1644, 1651, 1662, 1666, 1683, 3034, 3037, 3076, 3079, 3129, 3140, 3176, 3197, 3212, 3252, 3474, 3507, 3526, 3559, 3594
Zero-point energy: 721.3 kJ/mol
Entropy at 298.15 K (vibrations below 60 cm^-1 counted as 60): 529.9 J/(mol K)
Rotational constants (GHz): 0.696, 0.226, 0.190